Computed conformers (isolated molecules, atoms numbered as in the SMILES, hydrogens last, ±0.1 kcal/mol)

**N#Cc1nncc2c1N[C@@H](C[C@@H]1OCC[C@@H]1S(N)(=O)=O)N2**

conformer  shape                                                                                                                     relative energy (kcal/mol)
1          N9-C10-C11-C12 56°; C10-C11-C12-O13 -166°; C15-C16-S17-N18 -52°; C16-S17-N18-H33 148°; hydrogen bond N21-H···O20 2.00 Å   0.00
2          N9-C10-C11-C12 65°; C10-C11-C12-O13 -161°; C15-C16-S17-N18 62°; C16-S17-N18-H33 -117°; hydrogen bond N21-H···O19 2.16 Å   0.43
3          N9-C10-C11-C12 -178°; C10-C11-C12-O13 -63°; C15-C16-S17-N18 72°; C16-S17-N18-H33 -121°; hydrogen bond N21-H···O13 2.06 Å  0.65
4          N9-C10-C11-C12 -175°; C10-C11-C12-O13 -61°; C15-C16-S17-N18 173°; C16-S17-N18-H33 120°; hydrogen bond N21-H···O13 2.05 Å  1.00
5          N9-C10-C11-C12 -51°; C10-C11-C12-O13 -49°; C15-C16-S17-N18 61°; C16-S17-N18-H33 115°                                      2.01

**N#Cc1nncc2c1N[C@@H](C[C@@H]1OCC[C@H]1S(N)(=O)=O)N2**

conformer  shape                                                                                                                                                     relative energy (kcal/mol)
1          N9-C10-C11-C12 -56°; C10-C11-C12-O13 -158°; C15-C16-S17-N18 -73°; C16-S17-N18-H33 133°; hydrogen bond N9-H···O20 1.83 Å; hydrogen bond N18-H···N1 2.13 Å  0.00
2          N9-C10-C11-C12 -177°; C10-C11-C12-O13 -64°; C15-C16-S17-N18 -70°; C16-S17-N18-H33 -111°; hydrogen bond N21-H···O13 2.09 Å                                 3.19
3          N9-C10-C11-C12 173°; C10-C11-C12-O13 -176°; C15-C16-S17-N18 -70°; C16-S17-N18-H33 -113°; hydrogen bond N21-H···O20 2.11 Å                                 3.48
4          N9-C10-C11-C12 -60°; C10-C11-C12-O13 -156°; C15-C16-S17-N18 -175°; C16-S17-N18-H33 106°                                                                   3.93
5          N9-C10-C11-C12 175°; C10-C11-C12-O13 -177°; C15-C16-S17-N18 52°; C16-S17-N18-H33 115°; hydrogen bond N21-H···O19 2.07 Å                                   4.09

**N#Cc1nncc2c1N[C@@H](C[C@H]1OCC[C@@H]1S(N)(=O)=O)N2**

conformer  shape                                                                                                                     relative energy (kcal/mol)
1          N9-C10-C11-C12 -70°; C10-C11-C12-O13 61°; C15-C16-S17-N18 69°; C16-S17-N18-H33 112°; hydrogen bond N9-H···O13 2.08 Å      0.00
2          N9-C10-C11-C12 -176°; C10-C11-C12-O13 164°; C15-C16-S17-N18 67°; C16-S17-N18-H33 114°; hydrogen bond N21-H···O20 1.97 Å   0.10
3          N9-C10-C11-C12 -174°; C10-C11-C12-O13 -53°; C15-C16-S17-N18 69°; C16-S17-N18-H33 -121°; hydrogen bond N21-H···O13 2.10 Å  1.38
4          N9-C10-C11-C12 -68°; C10-C11-C12-O13 61°; C15-C16-S17-N18 -173°; C16-S17-N18-H33 124°; hydrogen bond N9-H···O13 2.05 Å    1.50

**N#Cc1nncc2c1N[C@@H](C[C@H]1OCC[C@H]1S(N)(=O)=O)N2**

conformer  shape                                                                                                                    relative energy (kcal/mol)
1          N9-C10-C11-C12 -68°; C10-C11-C12-O13 59°; C15-C16-S17-N18 -71°; C16-S17-N18-H33 121°; hydrogen bond N9-H···O13 2.07 Å    0.00
2          N9-C10-C11-C12 65°; C10-C11-C12-O13 75°; C15-C16-S17-N18 -63°; C16-S17-N18-H33 119°; hydrogen bond N21-H···O13 2.07 Å    1.38
3          N9-C10-C11-C12 -67°; C10-C11-C12-O13 59°; C15-C16-S17-N18 175°; C16-S17-N18-H33 -130°; hydrogen bond N9-H···O13 2.07 Å   1.50
4          N9-C10-C11-C12 48°; C10-C11-C12-O13 166°; C15-C16-S17-N18 54°; C16-S17-N18-H33 87°; hydrogen bond N9-H···O20 2.20 Å      1.57
5          N9-C10-C11-C12 -41°; C10-C11-C12-O13 164°; C15-C16-S17-N18 -70°; C16-S17-N18-H33 -111°; hydrogen bond N9-H···O19 2.26 Å  2.65

**N#Cc1nncn1C(=O)OCN**

conformer  shape                                                                              relative energy (kcal/mol)
1          C6-N7-C8-O9 1°; N7-C8-O10-C11 -180°; C8-O10-C11-N12 179°; O10-C11-N12-H16 63°      0.00
2          C6-N7-C8-O9 179°; N7-C8-O10-C11 -179°; C8-O10-C11-N12 71°; O10-C11-N12-H16 61°     0.05
3          C6-N7-C8-O9 1°; N7-C8-O10-C11 -176°; C8-O10-C11-N12 70°; O10-C11-N12-H16 -107°     1.61
4          C6-N7-C8-O9 -180°; N7-C8-O10-C11 180°; C8-O10-C11-N12 -180°; O10-C11-N12-H16 -64°  1.68

**N#Cc1nncnc1Cc1ccc2c(c1)CCCCC2**

conformer  shape                                 relative energy (kcal/mol)
1          N7-C8-C9-C10 -95°; C8-C9-C10-C11 71°  0.00
2          N7-C8-C9-C10 98°; C8-C9-C10-C11 -66°  0.04
3          N7-C8-C9-C10 -93°; C8-C9-C10-C11 74°  0.10
4          N7-C8-C9-C10 94°; C8-C9-C10-C11 106°  0.14
5          N7-C8-C9-C10 97°; C8-C9-C10-C11 113°  0.18